## Computed heats of reaction (isolated molecules, 298.15 K, ±2 kJ/mol)

reaction,heat of reaction (kJ/mol),Gibbs energy of reaction (kJ/mol)
CN=CC=O + CO -> CN=CC(O)OC,-52,1
CN=CCF + ClCl -> FCC=NCCl + Cl,-114,-112
CN=CCN + ClCl -> CN=CC(N)Cl + Cl,-143,-139
CN=CCOC + ClCl -> COCC=NCCl + Cl,-116,-114
CN=CCl + [H][H] -> CNCCl,-96,-57
CN=COC(C)=O + O -> CC(=O)O + CN=CO,-23,-26